Vibrations of NC[C@@H]1CC[C@H]([N+](=O)[O-])C1=O, C6H10N2O3 (computed, gas phase, harmonic)

Vibrational wavenumbers, cm⁻¹: 31, 58, 110, 163, 168, 221, 278, 282, 312, 387, 456, 484, 574, 606, 655, 723, 765, 800, 848, 897, 908, 922, 966, 987, 1017, 1059, 1104, 1120, 1155, 1157, 1196, 1221, 1278, 1294, 1314, 1324, 1346, 1357, 1369, 1404, 1423, 1491, 1506, 1512, 1614, 1676, 1810, 3013, 3058, 3075, 3086, 3087, 3107, 3123, 3150, 3491, 3588
Zero-point energy: 449 kJ/mol
Entropy at 298.15 K (vibrations below 60 cm^-1 counted as 60): 420.6 J/(mol K)
Rotational constants (GHz): 1.837, 0.861, 0.827